**Calculated conformers (isolated molecules, atoms numbered as in the SMILES, hydrogens last, ±0.4 kJ/mol)**

c1ncn(CC[C@@]23CCN[C@@H]2CCCN3)n1

conformer,shape,ΔE (kJ/mol)
1,C3-N4-C5-C6 109°; N4-C5-C6-C7 -62°; C5-C6-C7-C8 77°; C6 on C7 axial; C8 on C7 equatorial; N10 on C11 axial,0.0
2,C3-N4-C5-C6 -111°; N4-C5-C6-C7 88°; C5-C6-C7-C8 71°; C6 on C7 axial; C8 on C7 equatorial; N10 on C11 axial,4.8
3,C3-N4-C5-C6 114°; N4-C5-C6-C7 -177°; C5-C6-C7-C8 67°; C6 on C7 axial; C8 on C7 equatorial; N10 on C11 axial,7.6
4,C3-N4-C5-C6 -117°; N4-C5-C6-C7 63°; C5-C6-C7-C8 52°; C6 on C7 axial; C8 on C7 equatorial; N10 on C11 axial,9.1
5,C3-N4-C5-C6 116°; N4-C5-C6-C7 -64°; C5-C6-C7-C8 75°; C6 on C7 axial; C8 on C7 equatorial; N10 on C11 axial,11.2

c1ncn(CO[C@@H]2CCCCNC2)n1

conformer,shape,ΔE (kJ/mol)
1,C3-N4-C5-O6 74°; N4-C5-O6-C7 73°; C5-O6-C7-C8 -151°,0.0
2,C3-N4-C5-O6 -73°; N4-C5-O6-C7 -70°; C5-O6-C7-C8 -82°,0.3
3,C3-N4-C5-O6 -55°; N4-C5-O6-C7 -86°; C5-O6-C7-C8 -168°,1.7
4,C3-N4-C5-O6 75°; N4-C5-O6-C7 68°; C5-O6-C7-C8 -160°,6.0
5,C3-N4-C5-O6 -75°; N4-C5-O6-C7 -71°; C5-O6-C7-C8 -82°,7.4

c1ncn(CS[C@@H]2CCC[C@@H]3CCNC[C@@H]32)n1

conformer,shape,ΔE (kJ/mol)
1,C3-N4-C5-S6 -68°; N4-C5-S6-C7 -62°; C5-S6-C7-C8 -72°; S6 on C7 equatorial; C12 on C11 equatorial; C15 on C16 axial; C10 on C11 axial; C7 on C16 equatorial,0.0
2,C3-N4-C5-S6 71°; N4-C5-S6-C7 61°; C5-S6-C7-C8 -92°; S6 on C7 equatorial; C12 on C11 equatorial; C15 on C16 axial; C10 on C11 axial; C7 on C16 equatorial,0.5
3,C3-N4-C5-S6 66°; N4-C5-S6-C7 56°; C5-S6-C7-C8 -174°; S6 on C7 equatorial; C12 on C11 equatorial; C15 on C16 axial; C10 on C11 axial; C7 on C16 equatorial,1.1
4,C3-N4-C5-S6 -75°; N4-C5-S6-C7 -61°; C5-S6-C7-C8 -70°; S6 on C7 equatorial; C12 on C11 equatorial; C15 on C16 axial; C10 on C11 axial; C7 on C16 equatorial,1.7

c1ncn(CS[C@@H]2CCC[C@@H]3CCNC[C@H]32)n1

conformer,shape,ΔE (kJ/mol)
1,C3-N4-C5-S6 -73°; N4-C5-S6-C7 -62°; C5-S6-C7-C8 -68°; S6 on C7 equatorial; C12 on C11 equatorial; C15 on C16 equatorial; C10 on C11 equatorial; C7 on C16 equatorial,0.0
2,C3-N4-C5-S6 -69°; N4-C5-S6-C7 -66°; C5-S6-C7-C8 -78°; S6 on C7 equatorial; C12 on C11 equatorial; C15 on C16 equatorial; C10 on C11 equatorial; C7 on C16 equatorial,0.5
3,C3-N4-C5-S6 75°; N4-C5-S6-C7 60°; C5-S6-C7-C8 -97°; S6 on C7 equatorial; C12 on C11 equatorial; C15 on C16 equatorial; C10 on C11 equatorial; C7 on C16 equatorial,1.6
4,C3-N4-C5-S6 116°; N4-C5-S6-C7 -65°; C5-S6-C7-C8 83°; S6 on C7 equatorial; C12 on C11 equatorial; C15 on C16 equatorial; C10 on C11 equatorial; C7 on C16 equatorial,4.9
5,C3-N4-C5-S6 102°; N4-C5-S6-C7 -59°; C5-S6-C7-C8 -69°; S6 on C7 equatorial; C12 on C11 equatorial; C15 on C16 equatorial; C10 on C11 equatorial; C7 on C16 equatorial,5.0